Conformers, computed (isolated molecules, atoms numbered as in the SMILES, hydrogens last, ±0.004 eV):

COc1ccc(CC(=O)/C=C(\O)CCl)cc1

| conformer | shape | ΔE (eV) |
| --- | --- | --- |
| 1 | C1-O2-C3-C4 -2°; C5-C6-C7-C8 107°; C6-C7-C8-O9 102°; C7-C8-C10-C11 177°; C10-C11-O12-H25 0°; hydrogen bond O12-H···O9 1.64 Å | 0.000 |
| 2 | C1-O2-C3-C4 179°; C5-C6-C7-C8 106°; C6-C7-C8-O9 104°; C7-C8-C10-C11 178°; C10-C11-O12-H25 0°; hydrogen bond O12-H···O9 1.64 Å | 0.002 |
| 3 | C1-O2-C3-C4 -179°; C5-C6-C7-C8 110°; C6-C7-C8-O9 122°; C7-C8-C10-C11 -180°; C10-C11-O12-H25 0°; hydrogen bond O12-H···O9 1.64 Å | 0.004 |
| 4 | C1-O2-C3-C4 -180°; C5-C6-C7-C8 -67°; C6-C7-C8-O9 125°; C7-C8-C10-C11 -179°; C10-C11-O12-H25 1°; hydrogen bond O12-H···O9 1.67 Å | 0.030 |
| 5 | C1-O2-C3-C4 179°; C5-C6-C7-C8 117°; C6-C7-C8-O9 114°; C7-C8-C10-C11 -179°; C10-C11-O12-H25 1°; hydrogen bond O12-H···O9 1.67 Å | 0.032 |

COc1ccc(CC(=O)/C=C(/O)CN)cc1

| conformer | shape | ΔE (eV) |
| --- | --- | --- |
| 1 | C1-O2-C3-C4 -180°; C5-C6-C7-C8 -71°; C6-C7-C8-O9 99°; C7-C8-C10-C11 175°; C10-C11-O12-H25 179°; hydrogen bond O12-H···N14 1.83 Å | 0.000 |
| 2 | C1-O2-C3-C4 179°; C5-C6-C7-C8 -68°; C6-C7-C8-O9 116°; C7-C8-C10-C11 180°; C10-C11-O12-H25 -180°; hydrogen bond O12-H···N14 1.83 Å | 0.001 |
| 3 | C1-O2-C3-C4 -180°; C5-C6-C7-C8 118°; C6-C7-C8-O9 106°; C7-C8-C10-C11 -179°; C10-C11-O12-H25 -179°; hydrogen bond O12-H···N14 1.83 Å | 0.004 |
| 4 | C1-O2-C3-C4 0°; C5-C6-C7-C8 -111°; C6-C7-C8-O9 -14°; C7-C8-C10-C11 -180°; C10-C11-O12-H25 -179°; hydrogen bond O12-H···N14 1.83 Å | 0.042 |

COc1ccc(CC(=O)/C=C(\O)CN)cc1

| conformer | shape | ΔE (eV) |
| --- | --- | --- |
| 1 | C1-O2-C3-C4 -180°; C5-C6-C7-C8 112°; C6-C7-C8-O9 132°; C7-C8-C10-C11 -179°; C10-C11-O12-H25 0°; hydrogen bond O12-H···O9 1.66 Å | 0.000 |
| 2 | C1-O2-C3-C4 1°; C5-C6-C7-C8 -61°; C6-C7-C8-O9 119°; C7-C8-C10-C11 178°; C10-C11-O12-H25 0°; hydrogen bond O12-H···O9 1.66 Å | 0.001 |
| 3 | C1-O2-C3-C4 -179°; C5-C6-C7-C8 -66°; C6-C7-C8-O9 117°; C7-C8-C10-C11 179°; C10-C11-O12-H25 1°; hydrogen bond O12-H···O9 1.66 Å | 0.004 |
| 4 | C1-O2-C3-C4 180°; C5-C6-C7-C8 102°; C6-C7-C8-O9 35°; C7-C8-C10-C11 -177°; C10-C11-O12-H25 0°; hydrogen bond O12-H···O9 1.65 Å | 0.049 |
| 5 | C1-O2-C3-C4 -180°; C5-C6-C7-C8 83°; C6-C7-C8-O9 -7°; C7-C8-C10-C11 -179°; C10-C11-O12-H25 0°; hydrogen bond O12-H···O9 1.66 Å | 0.050 |

COc1ccc(CC(=O)C=C(O)O)cc1

| conformer | shape | ΔE (eV) |
| --- | --- | --- |
| 1 | C1-O2-C3-C4 -178°; C5-C6-C7-C8 68°; C6-C7-C8-O9 -91°; C7-C8-C10-C11 -176°; C10-C11-O12-H24 0°; hydrogen bond O12-H···O9 1.49 Å | 0.000 |
| 2 | C1-O2-C3-C4 1°; C5-C6-C7-C8 118°; C6-C7-C8-O9 109°; C7-C8-C10-C11 178°; C10-C11-O12-H24 0°; hydrogen bond O12-H···O9 1.50 Å | 0.004 |
| 3 | C1-O2-C3-C4 179°; C5-C6-C7-C8 110°; C6-C7-C8-O9 107°; C7-C8-C10-C11 178°; C10-C11-O12-H24 0°; hydrogen bond O12-H···O9 1.51 Å | 0.005 |
| 4 | C1-O2-C3-C4 -1°; C5-C6-C7-C8 -76°; C6-C7-C8-O9 141°; C7-C8-C10-C11 -178°; C10-C11-O12-H24 0°; hydrogen bond O12-H···O9 1.49 Å | 0.005 |
| 5 | C1-O2-C3-C4 -180°; C5-C6-C7-C8 116°; C6-C7-C8-O9 125°; C7-C8-C10-C11 -180°; C10-C11-O12-H24 0°; hydrogen bond O12-H···O9 1.51 Å | 0.010 |

COc1ccc(CC(=O)/C=C(\O)S(C)(=O)=O)cc1

| conformer | shape | ΔE (eV) |
| --- | --- | --- |
| 1 | C1-O2-C3-C4 0°; C5-C6-C7-C8 107°; C6-C7-C8-O9 111°; C7-C8-C10-C11 180°; C10-C11-O12-H27 1°; hydrogen bond O12-H···O9 1.68 Å | 0.000 |
| 2 | C1-O2-C3-C4 0°; C5-C6-C7-C8 109°; C6-C7-C8-O9 110°; C7-C8-C10-C11 -180°; C10-C11-O12-H27 1°; hydrogen bond O12-H···O9 1.67 Å | 0.000 |
| 3 | C1-O2-C3-C4 -2°; C5-C6-C7-C8 107°; C6-C7-C8-O9 106°; C7-C8-C10-C11 177°; C10-C11-O12-H27 -1°; hydrogen bond O12-H···O9 1.67 Å | 0.009 |
| 4 | C1-O2-C3-C4 -1°; C5-C6-C7-C8 62°; C6-C7-C8-O9 -115°; C7-C8-C10-C11 -178°; C10-C11-O12-H27 0°; hydrogen bond O12-H···O9 1.67 Å | 0.013 |

COc1ccc(CC(=O)/C=C(/O)S)cc1

| conformer | shape | ΔE (eV) |
| --- | --- | --- |
| 1 | C1-O2-C3-C4 -2°; C5-C6-C7-C8 114°; C6-C7-C8-O9 106°; C7-C8-C10-C11 178°; C10-C11-O12-H24 180° | 0.000 |
| 2 | C1-O2-C3-C4 1°; C5-C6-C7-C8 65°; C6-C7-C8-O9 -104°; C7-C8-C10-C11 -179°; C10-C11-O12-H24 180° | 0.002 |
| 3 | C1-O2-C3-C4 -179°; C5-C6-C7-C8 113°; C6-C7-C8-O9 99°; C7-C8-C10-C11 178°; C10-C11-O12-H24 180° | 0.002 |
| 4 | C1-O2-C3-C4 -180°; C5-C6-C7-C8 120°; C6-C7-C8-O9 117°; C7-C8-C10-C11 180°; C10-C11-O12-H24 -180° | 0.006 |
| 5 | C1-O2-C3-C4 0°; C5-C6-C7-C8 -60°; C6-C7-C8-O9 127°; C7-C8-C10-C11 -179°; C10-C11-O12-H24 1° | 0.020 |